# Heats of reaction (calculated, isolated molecules, 298.15 K, ±0.019 to 0.04 eV)

| reaction | type | reaction enthalpy (eV) | Gibbs energy of reaction (eV) |
| --- | --- | --- | --- |
| S=C=NCCl + chlorine (ClCl) ⇌ S=C=NC(Cl)Cl + hydrogen chloride (Cl) | chlorination of a saturated carbon | -1.075 | -1.026 |
| S=C=NCCl + water (O) ⇌ OCN=C=S + hydrogen chloride (Cl) | exchange of chlorine for hydroxyl | 0.059 | 0.085 |
| CCC(=O)NCS + methane (C) ⇌ ethane (CC) + CC(=O)NCS | exchange of groups with methane | 0.116 | 0.064 |
| CCC(=O)NCS + chlorine (ClCl) ⇌ CCC(=O)NC(S)Cl + hydrogen chloride (Cl) | chlorination of a saturated carbon | -1.157 | -1.149 |
| CCC(=O)NCS + chlorine (ClCl) ⇌ O=C(CCCl)NCS + hydrogen chloride (Cl) | chlorination of a saturated carbon | -1.229 | -1.188 |
| CCC(=O)NCS + water (O) ⇌ propionic acid (CCC(=O)O) + NCS | hydrolysis of the C(=O)-N bond | 0.205 | 0.139 |
| CC(=O)ONc1cocn1 + chlorine (ClCl) ⇌ CC(=O)ONc1ncoc1Cl + hydrogen chloride (Cl) | chlorination of the aromatic ring | -1.042 | -1.012 |
| CC(=O)ONc1cocn1 + nitric acid (O[N+](=O)[O-]) ⇌ CC(=O)ONc1coc([N+](=O)[O-])n1 + water (O) | nitration of the aromatic ring with nitric acid | -0.819 | -0.758 |
| CC(=O)ONc1cocn1 + chlorine (ClCl) ⇌ O=C(CCl)ONc1cocn1 + hydrogen chloride (Cl) | chlorination of a saturated carbon | -0.962 | -0.917 |
| CC(=O)ONc1cocn1 + nitric acid (O[N+](=O)[O-]) ⇌ CC(=O)ONc1ncoc1[N+](=O)[O-] + water (O) | nitration of the aromatic ring with nitric acid | -1.064 | -0.980 |
| CN(C)c1cc(CCO)cc2ncccc12 + nitric acid (O[N+](=O)[O-]) ⇌ CN(C)c1cc(CCO)cc2nc([N+](=O)[O-])ccc12 + water (O) | nitration of the aromatic ring with nitric acid | -1.268 | -1.209 |
| CN(C)c1cc(CCO)cc2ncccc12 + chlorine (ClCl) ⇌ CN(C)c1cc(C(Cl)CO)cc2ncccc12 + hydrogen chloride (Cl) | chlorination of a saturated carbon | -1.318 | -1.287 |
| CN(C)c1cc(CCO)cc2ncccc12 + methane (C) ⇌ CCc1cc(N(C)C)c2cccnc2c1 + methanol (CO) | exchange of groups with methane | 0.293 | 0.190 |
| CN(C)c1cc(CCO)cc2ncccc12 ⇌ CN(C)c1cc(CC=O)cc2ncccc12 + hydrogen ([H][H]) | loss of hydrogen from the alcohol | 0.785 | 0.391 |